## Calculated isomers (isolated molecules, 298.15 K, ±1.8 kJ/mol)

### C15H23ClN2S3

isomer: ΔH relative to the lowest isomer listed (kJ/mol)
CSc1ccc(NN)cc1C[C@@H]1CS[C@@H](Cl)CC[C@H]1SC: 0
CSc1ccc(NN)cc1C[C@@H]1CS[C@H](Cl)CC[C@@H]1SC: 2
CSc1ccc(NN)cc1C[C@@H]1CS[C@H](Cl)CC[C@H]1SC: 2
CSc1ccc(NN)cc1C[C@@H]1CS[C@@H](Cl)CC[C@@H]1SC: 6

### C9H9NO2Si

N#Cc1ccc([SiH2]OCC=O)cc1: 0
O=[N+]([O-])c1ccc(CC#C[SiH3])cc1: 431